## Computed electron affinities of radicals (gas phase, 298.15 K, ±2 kJ/mol)

| radical | anion | electron affinity (kJ/mol) |
| --- | --- | --- |
| C=Cc1nc([NH])cs1 | C=Cc1nc([NH-])cs1 | 158.3 |
| CC(C)C1[CH]C(=O)N(N(C)C)C1 | CC(C)C1[CH-]C(=O)N(N(C)C)C1 | 159.2 |
| CCC1c2ncc(OC)cc2[N]CC1SC | CCC1c2ncc(OC)cc2[N-]CC1SC | 184.6 |